Computed bonds broken and formed (isolated molecules, 298.15 K, bond dissociation enthalpies in kcal/mol, ±0.6 kcal/mol)

CC(C)(C)CC(=O)C=CCc1ccccc1 + methane (C) → CC=CC(=O)CC(C)(C)C + toluene (Cc1ccccc1)
Broken: C-C in CC(C)(C)CC(=O)C=CCc1ccccc1 89.6, C-H in methane (C) 104.7
Formed: C-C in CC=CC(=O)CC(C)(C)C 102.0, C-H in toluene (Cc1ccccc1) 89.5
ΔH = 194.3 - 191.5 = 2.8 kcal/mol